**Geometry (computed, gas phase, Å, at the energy minimum)**

33
C11H20OS
C -0.345 2.189 0.948
H -0.887 -1.399 -1.654
C 2.131 2.273 0.774
C 2.092 1.012 -0.073
S 0.283 -3.410 -2.065
H 0.771 3.362 -0.479
H 1.821 -1.750 -0.359
H 3.001 2.874 0.506
C 0.894 0.095 0.218
H 1.398 -0.722 -1.704
H -2.786 -2.295 1.228
H 0.985 -0.266 1.248
C -0.188 -1.970 -1.047
C 1.030 -1.103 -0.746
H -2.967 -2.498 -0.508
H 2.052 1.307 -1.128
H -2.363 -0.222 -0.963
C -0.432 0.869 0.187
H -0.391 -2.173 1.087
H -1.288 2.719 0.810
C -2.362 -2.016 0.264
H -3.433 -0.151 0.428
H -0.279 1.934 2.009
H 0.810 -2.726 -3.089
C -2.457 -0.505 0.088
H -0.906 -3.596 0.210
H 3.009 0.431 0.047
C 0.845 3.056 0.569
O -1.463 0.144 0.856
H 0.841 3.969 1.166
C -0.918 -2.505 0.194
H -0.730 1.061 -0.853
H 2.233 2.011 1.831
SMILES: S[C@H]1CCCO[C@H]2CCCC[C@@H]2C1

33
C11H20OS
O 0.567 1.498 0.181
H -1.572 2.081 -1.052
H -3.421 0.327 -1.014
C -0.164 -1.306 1.091
H -1.329 -1.878 -1.248
H 0.078 -1.846 3.903
H 2.234 1.216 -1.004
C -1.874 0.510 -2.492
C 0.950 -0.724 1.965
C -0.966 1.386 -1.640
C -2.771 -0.332 -1.595
C 1.961 1.626 -0.027
H -0.888 -1.807 1.737
C 2.304 -0.536 1.241
H 3.084 -1.058 1.798
H -0.300 1.989 -2.260
C -0.123 0.580 -0.661
H -1.268 -0.152 -3.119
H 2.259 -1.025 0.264
H -2.555 -1.780 -0.000
H -3.419 -0.976 -2.192
C -1.923 -1.175 -0.653
H 3.797 0.966 0.829
H -1.561 0.311 0.858
H 0.602 -0.026 -1.220
C 2.732 0.918 1.070
S 1.305 -1.844 3.369
H 0.631 0.227 2.385
C -0.967 -0.343 0.209
H 2.594 1.448 2.015
H 2.200 2.691 -0.037
H 0.270 -2.094 0.467
H -2.467 1.128 -3.167
SMILES: S[C@H]1CCCO[C@@H]2CCCC[C@H]2C1

33
C11H20OS
H -2.802 0.424 -1.081
H -0.183 -2.463 -2.526
C -1.710 1.024 2.158
H 1.699 0.811 1.360
C -0.707 -0.126 2.175
H -3.417 1.684 1.005
C -2.066 0.625 -0.303
H 2.370 3.031 -0.435
S 3.119 1.964 -0.739
H 0.563 -1.258 0.895
C 1.763 0.736 -0.771
H -3.352 -0.046 1.280
H -1.237 -1.046 2.441
H -1.190 1.973 2.008
C 0.975 0.804 0.540
H 0.245 -2.474 -0.818
H -1.659 -1.442 0.037
H 0.048 0.036 2.947
H 0.464 1.768 0.579
O -0.577 -0.718 -1.552
H -2.206 1.092 3.127
H 2.228 -2.372 -2.302
C -0.014 -0.332 0.820
C -1.095 -0.539 -0.245
H 1.622 -0.894 -3.029
H 1.117 0.995 -1.605
H 2.516 -1.187 -0.119
C -2.740 0.831 1.050
H -1.525 1.527 -0.599
C 0.248 -1.861 -1.723
C 2.412 -0.630 -1.054
H 3.426 -0.479 -1.427
C 1.663 -1.460 -2.095
SMILES: S[C@H]1CCCO[C@@H]2CCCC[C@@H]2C1

14
C4H2BClFN3O2
N -0.856 0.058 -2.176
H 2.274 -1.445 2.210
F 0.130 -1.429 -3.588
C -1.982 2.081 0.371
N 0.793 -1.282 -1.379
C 0.021 -0.891 -2.402
C -1.339 1.246 -0.203
B 0.943 -0.537 1.081
C 0.377 -0.510 -0.384
O 1.929 -1.432 1.317
H 0.770 0.294 2.860
O 0.402 0.330 1.976
N -0.618 0.304 -0.854
Cl -2.845 3.212 1.171
SMILES: OB(O)c1nc(F)nn1C#CCl

30
C14H13NO2
C 2.408 -0.974 0.608
C -2.040 0.621 1.696
H 2.572 -1.378 1.599
H -2.670 -2.964 0.428
O 1.231 2.243 -3.209
C -3.575 -1.140 1.108
C -3.342 0.152 1.564
H 3.578 -1.074 -2.553
H 1.612 1.350 -3.048
H 0.883 -0.070 2.466
H -4.173 0.799 1.809
C -0.954 -0.192 1.376
C -2.498 -1.959 0.786
C 0.461 0.320 1.538
C 3.224 -1.359 -0.448
C 1.199 0.429 -0.897
H -0.730 0.813 -1.689
H -0.365 -2.128 0.655
C 0.085 1.386 -1.234
H -0.328 1.849 -0.345
C 1.373 -0.070 0.404
H -4.586 -1.504 0.998
H 0.436 1.406 1.644
H -1.865 1.632 2.041
C 2.974 -0.814 -1.695
C -1.197 -1.487 0.918
O -0.129 3.594 -2.092
H 4.032 -2.061 -0.309
C 0.399 2.521 -2.206
N 1.986 0.057 -1.912
SMILES: O=C(O)Cc1ncccc1Cc1ccccc1

15
C6H7ClS
C -0.254 0.353 -1.310
H 1.857 -1.667 0.561
C 0.852 -0.567 -0.920
Cl -0.542 -2.184 2.173
H -2.031 1.303 -0.428
C -1.016 0.221 1.054
H 1.545 -0.849 -1.701
H 0.680 -0.214 2.275
C 0.122 -0.652 1.449
H 1.056 2.290 -0.928
C 1.030 -1.011 0.325
S 0.419 1.898 -2.038
H -1.718 0.485 1.832
C -1.191 0.664 -0.192
H -0.809 -0.071 -2.151
SMILES: S[C@@H]1C=C[C@@H](Cl)C=C1